**Addition of hydrogen cyanide to the carbonyl group with C#N by substituent, calculated (isolated molecules, 298.15 K, from a machine-learned potential, ±4 kJ/mol)**

| substituent | molecule | product | reaction enthalpy (kJ/mol) |
| --- | --- | --- | --- |
| methylthio | CSc1cccc(C(=O)Cc2ccccc2)c1 | CSc1cccc(C(O)(C#N)Cc2ccccc2)c1 | -46 |
| dimethylamino | CN(C)c1cccc(C(=O)Cc2ccccc2)c1 | CN(C)c1cccc(C(O)(C#N)Cc2ccccc2)c1 | -45 |
| hydroxymethyl | O=C(Cc1ccccc1)c1cccc(CO)c1 | N#CC(O)(Cc1ccccc1)c1cccc(CO)c1 | -44 |
| isopropyl | CC(C)c1cccc(C(=O)Cc2ccccc2)c1 | CC(C)c1cccc(C(O)(C#N)Cc2ccccc2)c1 | -44 |
| methoxy | COc1cccc(C(=O)Cc2ccccc2)c1 | COc1cccc(C(O)(C#N)Cc2ccccc2)c1 | -44 |
| carbamoyl | NC(=O)c1cccc(C(=O)Cc2ccccc2)c1 | N#CC(O)(Cc1ccccc1)c1cccc(C(N)=O)c1 | -43 |
| amino | Nc1cccc(C(=O)Cc2ccccc2)c1 | N#CC(O)(Cc1ccccc1)c1cccc(N)c1 | -43 |
| methyl | Cc1cccc(C(=O)Cc2ccccc2)c1 | Cc1cccc(C(O)(C#N)Cc2ccccc2)c1 | -43 |
| aminomethyl | NCc1cccc(C(=O)Cc2ccccc2)c1 | N#CC(O)(Cc1ccccc1)c1cccc(CN)c1 | -43 |
| vinyl | C=Cc1cccc(C(=O)Cc2ccccc2)c1 | C=Cc1cccc(C(O)(C#N)Cc2ccccc2)c1 | -42 |
| hydroxy | O=C(Cc1ccccc1)c1cccc(O)c1 | N#CC(O)(Cc1ccccc1)c1cccc(O)c1 | -42 |
| ethyl | CCc1cccc(C(=O)Cc2ccccc2)c1 | CCc1cccc(C(O)(C#N)Cc2ccccc2)c1 | -42 |
| H | O=C(Cc1ccccc1)c1ccccc1 | N#CC(O)(Cc1ccccc1)c1ccccc1 | -42 |
| chloro | O=C(Cc1ccccc1)c1cccc(Cl)c1 | N#CC(O)(Cc1ccccc1)c1cccc(Cl)c1 | -42 |
| ethynyl | C#Cc1cccc(C(=O)Cc2ccccc2)c1 | C#Cc1cccc(C(O)(C#N)Cc2ccccc2)c1 | -41 |
| mercapto | O=C(Cc1ccccc1)c1cccc(S)c1 | N#CC(O)(Cc1ccccc1)c1cccc(S)c1 | -41 |
| bromo | O=C(Cc1ccccc1)c1cccc(Br)c1 | N#CC(O)(Cc1ccccc1)c1cccc(Br)c1 | -41 |
| fluoro | O=C(Cc1ccccc1)c1cccc(F)c1 | N#CC(O)(Cc1ccccc1)c1cccc(F)c1 | -41 |
| cyclopropyl | O=C(Cc1ccccc1)c1cccc(C2CC2)c1 | N#CC(O)(Cc1ccccc1)c1cccc(C2CC2)c1 | -41 |
| cyano | N#Cc1cccc(C(=O)Cc2ccccc2)c1 | N#Cc1cccc(C(O)(C#N)Cc2ccccc2)c1 | -40 |
| carboxy | O=C(O)c1cccc(C(=O)Cc2ccccc2)c1 | N#CC(O)(Cc1ccccc1)c1cccc(C(=O)O)c1 | -39 |
| nitro | O=C(Cc1ccccc1)c1cccc([N+](=O)[O-])c1 | N#CC(O)(Cc1ccccc1)c1cccc([N+](=O)[O-])c1 | -39 |